Proton affinities of COC(=O)CC(N)(C#N)CO, computed (isolated molecules, 298.15 K, ±0.02 eV)

ion formed: atom, proton affinity (eV)
- COC(=O)CC([NH3+])(C#N)CO: N, 9.380
- COC(=O)CC(N)(C#[NH+])CO: N, 8.386